**Calculated reaction thermochemistry (gas phase, 298.15 K, ±3 kJ/mol)**

| reaction | type | reaction enthalpy (kJ/mol) |
| --- | --- | --- |
| CCCSC(=O)CS + methane (C) = CCCSC=O + CCS | exchange of groups with methane | 34.4 |
| CCCSC(=O)CS + hydrogen peroxide (OO) = CCCS(=O)C(=O)CS + water (O) | oxidation of the sulfur atom with hydrogen peroxide | -177.1 |
| CCCSC(=O)CS + chlorine (ClCl) = CC(Cl)CSC(=O)CS + hydrogen chloride (Cl) | chlorination of a saturated carbon | -127.2 |
| CCCSC(=O)CS + chlorine (ClCl) = CCCSC(=O)C(S)Cl + hydrogen chloride (Cl) | chlorination of a saturated carbon | -106.6 |